# Bond strengths of CC(C)(C)c1cc(C(=O)O)cc(CN)n1 (calculated, isolated molecules, 298.15 K, machine-learned potential, ±0.6 kcal/mol)

bond: radicals formed | bond dissociation enthalpy (kcal/mol)
C-N: [CH2]c1cc(C(=O)O)cc(C(C)(C)C)n1 + [NH2] (amino radical) | 75.0
C-C: [CH3] (methyl radical) + C[C](C)c1cc(C(=O)O)cc(CN)n1 | 76.0
C-H: CC(C)(C)c1cc(C(=O)O)cc([CH]N)n1 + [H] (hydrogen atom) | 80.2
C-C: CC(C)(C)c1cc(C(=O)O)c[c]n1 + [CH2]N | 92.1
C-C: C[C](C)C (tert-butyl radical) + NCc1cc(C(=O)O)c[c]n1 | 96.7
N-H: CC(C)(C)c1cc(C(=O)O)cc(C[NH])n1 + [H] (hydrogen atom) | 100.1
C-H: [CH2]C(C)(C)c1cc(C(=O)O)cc(CN)n1 + [H] (hydrogen atom) | 102.4
C-C: CC(C)(C)c1c[c]cc(CN)n1 + O=[C]O | 104.6
O-H: CC(C)(C)c1cc(C([O])=O)cc(CN)n1 + [H] (hydrogen atom) | 110.0
C-O: CC(C)(C)c1cc([C]=O)cc(CN)n1 + [OH] (hydroxyl radical) | 110.2
C-H: CC(C)(C)c1[c]c(C(=O)O)cc(CN)n1 + [H] (hydrogen atom) | 113.3
C-H: CC(C)(C)c1cc(C(=O)O)[c]c(CN)n1 + [H] (hydrogen atom) | 114.4